Calculated geometry (isolated molecules, Å, at the energy minimum)

O=C(N[C@@H]1CCCCc2cncnc2S1)c1ccccn1, C15H16N4OS:

37
O=C(N[C@@H]1CCCCc2cncnc2S1)c1ccccn1
C 1.3788 3.6566 0.7254
H 2.1564 4.3335 1.0845
C -2.1166 -3.6806 -1.6897
C -1.0199 0.9468 -0.4772
H -1.8930 1.2412 -1.0628
H 1.7195 4.4635 -1.2166
H -2.4580 -3.3392 -2.6550
H 2.4979 2.9167 -0.9613
C -1.2133 -4.3491 0.7900
N -1.1067 -0.4737 -0.2325
H 3.5686 2.6133 1.9646
N 2.8633 0.8382 2.7301
H -2.5120 -5.7724 -1.9859
C -1.6812 -5.3573 -0.0455
C 0.2438 1.2955 -1.2608
H -0.5007 3.3252 -1.3554
C -1.6298 -2.7491 -0.7806
C 1.4777 2.3855 1.5177
H -0.8482 -4.5806 1.7817
H 1.1071 0.8889 -0.7296
C 0.4325 2.7909 -1.5500
S -1.2003 1.8637 1.0824
C 2.6933 1.9813 2.0679
H 0.1643 0.7336 -2.1925
C 1.5711 3.4709 -0.7869
N 0.5593 0.3481 2.3822
H -1.6820 -6.3826 0.2935
H 1.8969 -0.8678 3.3618
H 0.4177 4.1343 0.9124
H 0.6393 2.9156 -2.6133
C 0.4143 1.5055 1.7310
C 1.7788 0.0728 2.8416
O -1.9799 -0.9252 -2.2768
C -1.5939 -1.2999 -1.1772
H -0.8215 -0.8655 0.6549
C -2.1413 -5.0149 -1.3104
N -1.1824 -3.0635 0.4384

Rotational constants (GHz): 0.538, 0.175, 0.147

CC(C)(C)[C@@H]1CCC[C@@H]1C(C)(C)C, C13H26:

39
CC(C)(C)[C@@H]1CCC[C@@H]1C(C)(C)C
H 0.1673 -0.5676 -3.5858
H 0.5873 -1.4150 -2.0980
H 1.7379 -0.8031 0.0979
H 1.7032 -2.2610 2.1354
H 0.1363 -2.8879 2.6521
H -1.2667 1.7049 0.6176
C 1.5450 0.7048 1.6291
C 0.9286 -0.2375 0.5706
C 0.4475 0.8619 -0.4360
C 0.5811 -0.4431 -2.5836
H 0.8775 2.2689 -2.6743
C 0.6753 -1.9812 2.3739
H 0.7059 -2.8997 -0.1362
H -0.1712 2.9138 -0.0187
H 1.1183 2.8216 1.9427
H -0.0894 1.7561 2.6215
C -0.0176 -1.3236 1.1706
C -1.7020 0.2100 -1.7530
H 1.4110 1.3016 -0.7293
H -2.0886 0.1363 -2.7711
H -1.9422 -1.6271 2.0860
H -2.2890 0.9697 -1.2363
H 2.4976 1.0655 1.2377
H 1.6175 -0.1162 -2.6896
H -0.8445 -3.2434 0.6306
H -1.9650 -0.3813 0.8433
C -0.2152 1.9315 0.4480
C -0.1498 1.9075 -2.6061
H -0.7595 2.6907 -2.1572
C -1.3730 -0.8025 1.6522
H -1.2577 -0.0431 2.4245
H -0.5162 1.7418 -3.6203
H 1.7614 0.2252 2.5785
C -0.2234 0.5990 -1.8047
H -0.7657 -2.1372 -0.7295
C 0.5763 1.8926 1.7702
H -1.8831 -0.7427 -1.2663
H 0.6907 -1.3321 3.2476
C -0.2459 -2.4582 0.1662

Rotational constants (GHz): 1.057, 0.661, 0.527

O=C(O)CC(=O)CCl, C4H5ClO3:

13
O=C(O)CC(=O)CCl
H -1.3701 0.8639 0.3753
O 0.6200 2.3306 0.8707
O -0.8811 -0.9666 -2.0026
C -0.1356 -1.7999 0.0695
O 1.7585 0.5405 0.1496
H -0.5795 -2.7318 -0.2608
C 0.7267 1.1529 0.2350
H 1.5005 2.5441 1.2053
H 0.9492 -1.8634 0.0542
H -0.8097 1.3895 -1.2120
C -0.5859 0.7362 -0.3704
Cl -0.6245 -1.5052 1.7559
C -0.5686 -0.6909 -0.8697

Rotational constants (GHz): 2.047, 1.381, 1.000

CS(=O)(=O)C/C(=N/O)c1ccncc1, C8H10N2O3S:

24
CS(=O)(=O)C/C(=N/O)c1ccncc1
H 1.9724 0.4709 0.3029
C 0.2001 -0.3698 -0.5972
H -0.0213 3.6246 -2.2477
C -0.3396 -0.2392 1.8393
O -1.4148 -1.4192 -1.7276
C -0.4706 -2.3671 0.7628
H -0.1746 0.8286 1.8256
S 0.9572 2.3133 -0.6333
C -0.7016 -0.8799 3.0189
C -0.2282 -0.9970 0.6754
C -0.8073 -2.9074 1.9963
O 2.2008 3.0212 -0.5674
N -0.3147 -0.5672 -1.7558
H -0.9887 -3.9701 2.0897
N -0.9302 -2.1907 3.1167
H -1.6850 -1.4347 -2.6491
H -0.6233 1.9405 -2.3409
H -0.8091 -0.3085 3.9314
H -0.3961 -3.0014 -0.1063
H 2.0120 0.3983 -1.4663
O -0.0611 2.5572 0.3480
C 1.3742 0.5708 -0.6019
C 0.2515 2.5720 -2.2276
H 0.9980 2.3549 -2.9858

Rotational constants (GHz): 1.141, 0.402, 0.327

CC(=O)OC/N=C\CN(C)C, C7H14N2O2:

25
CC(=O)OC/N=C\CN(C)C
N 1.1288 -1.5106 0.5009
O -1.2018 1.4536 -1.7968
C -0.2219 0.5951 -1.2078
H 0.3426 0.1869 -2.0408
C -3.1182 2.7957 -1.6096
C 0.6975 -0.3927 1.3273
H 3.0332 -1.7040 1.4297
H 2.9692 -0.6502 -0.0002
C 2.5791 -1.5688 0.4355
H 0.9138 -3.5817 0.4010
H -0.4897 -2.7155 1.0387
H -2.6107 3.7560 -1.6864
O -2.2949 1.4010 0.1691
C 0.5986 -2.7534 1.0327
C -2.1915 1.8156 -0.9576
H -4.0121 2.9041 -1.0060
H -3.3680 2.4701 -2.6157
H 1.6996 1.5969 1.3009
H -0.7286 -0.2044 -0.6735
H 0.9453 -2.9495 2.0590
H 2.8804 -2.4025 -0.1959
N 0.6551 1.4028 -0.3963
C 1.0532 0.9433 0.7195
H 1.1308 -0.4515 2.3383
H -0.3898 -0.4362 1.4340

Rotational constants (GHz): 2.472, 0.517, 0.494

CC/C(=N/O)Oc1cc(Cl)cnc1O[C@@H](Br)[N+](=O)[O-], C9H9BrClN3O5:

28
CC/C(=N/O)Oc1cc(Cl)cnc1O[C@@H](Br)[N+](=O)[O-]
O 1.1278 -0.4232 -1.2677
N 0.5329 0.0177 2.3021
C 2.3650 -1.1709 0.5958
O -0.6975 0.7385 0.4878
H 3.0681 -1.6419 -0.0745
C -0.2136 0.2905 -3.1063
C -1.5311 1.3046 1.4149
H -0.2780 2.3730 -3.6636
N -2.3536 0.2434 2.1450
H 0.6198 0.0652 -3.7751
H -1.0304 1.8624 2.1970
H -1.4998 -2.5756 -0.2457
N -0.9954 -1.4120 -1.6049
Br -2.7629 2.4398 0.4931
Cl 3.9035 -2.0107 2.6569
C 1.6019 -0.6175 2.8036
O -0.6526 -2.2017 -0.5000
C 0.3827 0.0695 1.0039
C 2.5361 -1.2102 1.9781
O -2.8168 0.5985 3.2107
H 1.7032 -0.6447 3.8781
H -1.1325 0.0054 -3.6124
C -0.0816 -0.5806 -1.9058
O -2.4849 -0.8377 1.6101
H 0.7024 2.0508 -2.2345
H -1.0575 2.0226 -2.1178
C -0.2121 1.7751 -2.7568
C 1.2568 -0.5302 0.0881

Rotational constants (GHz): 0.390, 0.194, 0.154